# Isomers (computed, isolated molecules, 298.15 K, ±0.2 kcal/mol)

## C12H20N3P

isomer: ΔH relative to the lowest isomer listed (kcal/mol)
- C[P@](CCc1ccncn1)[C@@H]1CCCNC1: 2.2
- C[P@](CCc1ccncn1)[C@H]1CCCNC1: 0.0

## C9H16O3

- CC[C@H]1CCC[C@H](C(=O)OC)O1: 0.9
- CC[C@H]1CCC[C@@H](C(=O)OC)O1: 0.0